Calculated effects of one substituent (gas phase, 298.15 K, ±0.02 eV)

Deprotonation enthalpy:

| substituent | molecule | product | deprotonation enthalpy (eV) |
| --- | --- | --- | --- |
| tert-butyl | C#Cc1nc2ccc(C(C)(C)C)cc2[nH]1 | C#Cc1nc2ccc(C(C)(C)C)cc2[n-]1 | 14.562 |
| hydroxymethyl | C#Cc1nc2ccc(CO)cc2[nH]1 | C#Cc1nc2ccc(CO)cc2[n-]1 | 14.396 |
| acetyl | C#Cc1nc2ccc(C(C)=O)cc2[nH]1 | C#Cc1nc2ccc(C(C)=O)cc2[n-]1 | 14.223 |
| methyl | C#Cc1nc2ccc(C)cc2[nH]1 | C#Cc1nc2ccc(C)cc2[n-]1 | 14.591 |
| carboxy | C#Cc1nc2ccc(C(=O)O)cc2[nH]1 | C#Cc1nc2ccc(C(=O)O)cc2[n-]1 | 14.217 |
| ethyl | C#Cc1nc2ccc(CC)cc2[nH]1 | C#Cc1nc2ccc(CC)cc2[n-]1 | 14.575 |
| bromo | C#Cc1nc2ccc(Br)cc2[nH]1 | C#Cc1nc2ccc(Br)cc2[n-]1 | 14.290 |
| dimethylamino | C#Cc1nc2ccc(N(C)C)cc2[nH]1 | C#Cc1nc2ccc(N(C)C)cc2[n-]1 | 14.599 |
| acetamido | C#Cc1nc2ccc(NC(C)=O)cc2[nH]1 | C#Cc1nc2ccc(NC(C)=O)cc2[n-]1 | 14.345 |
| carbamoyl | C#Cc1nc2ccc(C(N)=O)cc2[nH]1 | C#Cc1nc2ccc(C(N)=O)cc2[n-]1 | 14.266 |
| phenyl | C#Cc1nc2ccc(-c3ccccc3)cc2[nH]1 | C#Cc1nc2ccc(-c3ccccc3)cc2[n-]1 | 14.423 |
| nitro | C#Cc1nc2ccc([N+](=O)[O-])cc2[nH]1 | C#Cc1nc2ccc([N+](=O)[O-])cc2[n-]1 | 13.969 |
| isopropyl | C#Cc1nc2ccc(C(C)C)cc2[nH]1 | C#Cc1nc2ccc(C(C)C)cc2[n-]1 | 14.565 |
| acetoxy | C#Cc1nc2ccc(OC(C)=O)cc2[nH]1 | C#Cc1nc2ccc(OC(C)=O)cc2[n-]1 | 14.343 |
| cyclopropyl | C#Cc1nc2ccc(C3CC3)cc2[nH]1 | C#Cc1nc2ccc(C3CC3)cc2[n-]1 | 14.571 |
| amino | C#Cc1nc2ccc(N)cc2[nH]1 | C#Cc1nc2ccc(N)cc2[n-]1 | 14.658 |
| methoxy | C#Cc1nc2ccc(OC)cc2[nH]1 | C#Cc1nc2ccc(OC)cc2[n-]1 | 14.571 |
| methylsulfonyl | C#Cc1nc2ccc(S(C)(=O)=O)cc2[nH]1 | C#Cc1nc2ccc(S(C)(=O)=O)cc2[n-]1 | 14.039 |
| mercapto | C#Cc1nc2ccc(S)cc2[nH]1 | C#Cc1nc2ccc(S)cc2[n-]1 | 14.355 |
| aminomethyl | C#Cc1nc2ccc(CN)cc2[nH]1 | C#Cc1nc2ccc(CN)cc2[n-]1 | 14.479 |
| chloro | C#Cc1nc2ccc(Cl)cc2[nH]1 | C#Cc1nc2ccc(Cl)cc2[n-]1 | 14.316 |
| formyl | C#Cc1nc2ccc(C=O)cc2[nH]1 | C#Cc1nc2ccc(C=O)cc2[n-]1 | 14.135 |
| fluoro | C#Cc1nc2ccc(F)cc2[nH]1 | C#Cc1nc2ccc(F)cc2[n-]1 | 14.400 |
| ethynyl | C#Cc1ccc2nc(C#C)[nH]c2c1 | C#Cc1ccc2nc(C#C)[n-]c2c1 | 14.339 |
| methoxycarbonyl | C#Cc1nc2ccc(C(=O)OC)cc2[nH]1 | C#Cc1nc2ccc(C(=O)OC)cc2[n-]1 | 14.275 |
| hydroxy | C#Cc1nc2ccc(O)cc2[nH]1 | C#Cc1nc2ccc(O)cc2[n-]1 | 14.549 |
| H | C#Cc1nc2ccccc2[nH]1 | C#Cc1nc2ccccc2[n-]1 | 14.552 |
| methylthio | C#Cc1nc2ccc(SC)cc2[nH]1 | C#Cc1nc2ccc(SC)cc2[n-]1 | 14.369 |
| benzyl | C#Cc1nc2ccc(Cc3ccccc3)cc2[nH]1 | C#Cc1nc2ccc(Cc3ccccc3)cc2[n-]1 | 14.483 |
| vinyl | C#Cc1nc2ccc(C=C)cc2[nH]1 | C#Cc1nc2ccc(C=C)cc2[n-]1 | 14.433 |
| cyano | C#Cc1nc2ccc(C#N)cc2[nH]1 | C#Cc1nc2ccc(C#N)cc2[n-]1 | 14.021 |
| trifluoromethyl | C#Cc1nc2ccc(C(F)(F)F)cc2[nH]1 | C#Cc1nc2ccc(C(F)(F)F)cc2[n-]1 | 14.174 |

Proton affinity:

| substituent | molecule | product | proton affinity (eV) |
| --- | --- | --- | --- |
| 4-chlorophenyl | CCN(C(=O)O)c1ccc(Cl)cc1 | CCN(C(O)=[OH+])c1ccc(Cl)cc1 | 9.124 |
| 4-fluorophenyl | CCN(C(=O)O)c1ccc(F)cc1 | CCN(C(O)=[OH+])c1ccc(F)cc1 | 9.135 |
| 2-hydroxyethyl | CCN(CCO)C(=O)O | CCN(CCO)C(O)=[OH+] | 9.475 |
| 4-methylphenyl | CCN(C(=O)O)c1ccc(C)cc1 | CCN(C(O)=[OH+])c1ccc(C)cc1 | 9.332 |
| H | CCNC(=O)O | CCNC(O)=[OH+] | 8.763 |
| carboxy | CCN(C(=O)O)C(=O)O | CCN(C(=O)O)C(O)=[OH+] | 8.786 |
| tert-butyl | CCN(C(=O)O)C(C)(C)C | CCN(C(O)=[OH+])C(C)(C)C | 9.142 |

| substituent | molecule | product | proton affinity (eV) |
| --- | --- | --- | --- |
| trifluoromethoxy | O=C(F)C(=O)OC(F)(F)F | O=C(OC(F)(F)F)C(=[OH+])F | 6.784 |
| 4-cyanophenyl | N#Cc1ccc(C(=O)C(=O)F)cc1 | N#Cc1ccc(C(=O)C(=[OH+])F)cc1 | 7.321 |
| phenoxy | O=C(F)C(=O)Oc1ccccc1 | O=C(Oc1ccccc1)C(=[OH+])F | 7.372 |
| 4-methylphenyl | Cc1ccc(C(=O)C(=O)F)cc1 | Cc1ccc(C(=O)C(=[OH+])F)cc1 | 7.788 |
| H | O=CC(=O)F | O=CC(=[OH+])F | 6.913 |
| ethyl | CCC(=O)C(=O)F | CCC(=O)C(=[OH+])F | 7.353 |